Distorted molecules, calculated positions (Å), displacements from the relaxed shape (Å), forces (kcal/mol/Å, ±0.2) and work on the way back, half of force times distance (kcal/mol). Atoms in the order of the SMILES, hydrogens last

## C=CCCC(=O)SCS(C)(=O)=O

Positions:
C1 0.018 -4.334 0.877
C2 0.291 -3.014 0.534
C3 0.301 -2.528 -0.969
C4 -0.811 -1.338 -0.928
C5 -0.219 -0.354 0.010
O6 0.993 0.000 0.050
S7 -1.516 0.873 0.743
C8 -0.101 2.109 1.328
S9 -0.229 3.570 0.486
C10 0.557 3.255 -1.029
O11 0.521 4.443 1.150
O12 -1.463 3.808 0.187
H13 -0.520 -5.040 0.190
H14 0.318 -4.803 2.030
H15 1.091 -2.302 1.285
H16 -0.025 -3.373 -1.576
H17 1.221 -2.091 -1.186
H18 -1.009 -1.020 -1.805
H19 -1.462 -1.697 -0.414
H20 0.694 1.750 1.432
H21 -0.539 2.399 2.392
H22 0.735 4.018 -1.712
H23 -0.093 2.496 -1.675
H24 1.645 2.571 -0.934

Displacements:
C1 -0.049 -0.041 -0.023
C2 -0.182 0.074 0.029
C3 0.045 0.012 -0.097
C4 -0.121 0.000 -0.057
C5 -0.106 -0.197 0.136
O6 -0.070 -0.109 0.140
S7 -0.151 0.041 0.078
C8 0.223 0.008 -0.049
S9 0.004 -0.044 0.056
C10 0.033 0.124 0.058
O11 -0.153 -0.022 0.008
O12 0.106 -0.242 0.032
H13 -0.078 -0.077 -0.029
H14 0.078 -0.160 0.123
H15 0.103 0.139 0.077
H16 0.142 -0.059 -0.063
H17 0.013 0.139 0.117
H18 -0.142 -0.025 0.089
H19 0.197 -0.097 0.031
H20 0.010 0.039 -0.075
H21 0.202 -0.010 0.057
H22 0.100 -0.034 -0.056
H23 0.040 0.053 -0.065
H24 0.155 -0.111 -0.055

Forces:
C1 16.3 13.3 55.9
C2 85.6 -22.1 20.9
C3 -82.5 2.0 66.5
C4 247.0 -15.6 26.5
C5 69.0 110.5 -17.4
O6 -89.2 -40.5 3.9
S7 75.8 -11.7 0.7
C8 -347.4 79.0 40.7
S9 200.3 -146.8 -69.5
C10 49.6 -147.9 -37.5
O11 119.4 143.6 115.8
O12 -324.4 65.8 -61.9
H13 15.6 19.1 15.7
H14 -25.6 37.0 -82.3
H15 -66.4 -52.7 -47.5
H16 4.9 8.0 -6.3
H17 35.1 6.2 -14.2
H18 -37.1 61.2 -131.5
H19 -200.2 -99.2 113.8
H20 271.9 -130.3 26.0
H21 23.3 -9.0 -46.5
H22 5.9 45.6 -10.8
H23 23.4 32.8 36.7
H24 -70.3 51.5 2.5

Work:
C1 1.3
C2 8.3
C3 5.1
C4 15.7
C5 15.7
O6 -5.6
S7 5.9
C8 39.4
S9 -1.7
C10 9.4
O11 10.3
O12 26.1
H13 1.6
H14 9.0
H15 8.9
H16 -0.3
H17 0.2
H18 4.0
H19 13.1
H20 2.2
H21 -1.1
H22 0.2
H23 -0.1
H24 8.4

Sum of the work: 176.0 kcal/mol. Energy above the relaxed shape: 175.5 kcal/mol

## CP(C)COCOc1ccccc1

Positions:
C1 -2.381 -2.686 -1.536
P2 -2.829 -1.011 -0.914
C3 -2.117 -1.161 0.754
C4 -1.418 -0.083 -1.670
O5 -0.186 -0.670 -1.472
C6 0.927 0.137 -1.811
O7 1.037 1.366 -1.225
C8 1.417 1.341 0.127
C9 1.557 0.185 0.821
C10 2.023 0.203 2.205
C11 2.174 1.464 2.803
C12 1.985 2.674 2.060
C13 1.597 2.582 0.684
H14 -3.151 -3.379 -1.073
H15 -1.298 -2.904 -1.446
H16 -2.597 -2.705 -2.648
H17 -1.171 -1.498 0.851
H18 -2.813 -1.670 1.395
H19 -2.175 -0.076 1.350
H20 -1.621 0.146 -2.815
H21 -1.401 0.956 -1.261
H22 1.831 -0.441 -1.746
H23 0.803 0.429 -2.877
H24 1.394 -0.843 0.392
H25 2.118 -0.582 2.806
H26 2.459 1.530 3.817
H27 2.189 3.577 2.632
H28 1.488 3.438 0.118

Displacements:
C1 0.031 -0.031 0.034
P2 -0.028 -0.034 0.024
C3 0.029 -0.036 -0.015
C4 0.000 -0.052 0.025
O5 -0.034 -0.030 -0.019
C6 0.010 -0.005 0.068
O7 0.010 0.006 -0.039
C8 0.007 0.027 -0.002
C9 -0.042 0.043 -0.033
C10 0.018 -0.025 0.019
C11 -0.036 0.005 0.009
C12 -0.020 0.050 0.002
C13 -0.011 0.026 -0.048
H14 -0.093 -0.001 0.001
H15 0.072 0.017 -0.050
H16 0.023 -0.006 -0.009
H17 -0.024 0.060 0.068
H18 0.008 0.077 0.039
H19 -0.065 0.063 0.119
H20 -0.031 0.096 -0.040
H21 0.035 -0.022 0.014
H22 0.017 0.021 -0.004
H23 0.002 -0.006 0.046
H24 -0.015 -0.021 -0.018
H25 -0.029 0.101 0.057
H26 -0.058 0.017 -0.011
H27 0.030 -0.012 0.114
H28 0.038 -0.010 -0.027

Forces:
C1 -24.6 -6.8 -28.5
P2 20.4 1.3 -6.8
C3 -79.3 101.5 44.5
C4 -25.5 55.6 -46.4
O5 36.0 -12.3 16.0
C6 -24.1 -1.2 -69.7
O7 2.1 8.9 46.1
C8 -15.4 8.4 -37.7
C9 27.0 -73.8 59.4
C10 -35.2 116.8 -83.5
C11 -6.4 8.1 -45.0
C12 -2.2 -42.4 -11.0
C13 25.4 -5.9 83.5
H14 34.0 8.7 -8.9
H15 -19.5 -5.6 10.9
H16 2.8 1.2 26.0
H17 69.6 -28.6 2.0
H18 -4.8 -19.7 2.7
H19 8.9 -53.7 -42.8
H20 7.1 -19.1 41.7
H21 -5.5 -14.8 2.2
H22 4.2 -12.0 12.4
H23 1.6 -8.5 7.3
H24 1.2 34.3 6.0
H25 8.9 -81.2 41.2
H26 6.2 1.6 21.6
H27 -6.3 3.6 -16.2
H28 -6.7 35.7 -26.8

Work:
C1 0.8
P2 0.4
C3 3.3
C4 2.0
O5 0.6
C6 2.5
O7 0.9
C8 -0.1
C9 3.1
C10 2.6
C11 0.1
C12 1.0
C13 2.2
H14 1.6
H15 1.0
H16 0.1
H17 1.6
H18 0.7
H19 4.5
H20 1.9
H21 -0.1
H22 0.1
H23 -0.2
H24 0.4
H25 3.1
H26 0.3
H27 1.0
H28 -0.1

Sum of the work: 35.4 kcal/mol. Energy above the relaxed shape: 36.5 kcal/mol

## C=Cc1cccnc1C(C)=O

Positions:
C1 -0.220 -2.943 1.081
C2 -0.447 -2.009 0.193
C3 0.374 -0.759 0.360
C4 1.515 -0.421 1.183
C5 2.091 0.765 1.317
C6 1.400 1.810 0.493
N7 0.284 1.729 -0.150
C8 -0.240 0.616 -0.218
C9 -1.413 0.421 -1.350
C10 -1.688 1.632 -1.910
O11 -2.178 -0.592 -1.159
H12 0.016 -2.574 2.082
H13 -0.724 -3.856 1.087
H14 -0.716 -2.265 -0.711
H15 1.903 -1.481 1.584
H16 2.947 0.857 1.878
H17 1.761 2.751 0.770
H18 -1.778 2.681 -1.337
H19 -0.907 1.996 -2.686
H20 -2.727 1.631 -2.602

Displacements:
C1 0.041 -0.035 -0.081
C2 -0.179 -0.013 0.007
C3 0.044 -0.100 0.026
C4 0.024 0.083 0.085
C5 0.022 0.022 0.075
C6 -0.088 -0.012 -0.094
N7 -0.115 0.024 0.017
C8 -0.064 0.116 0.063
C9 0.017 -0.072 -0.240
C10 0.013 -0.077 0.044
O11 0.017 -0.143 -0.074
H12 -0.124 0.118 -0.061
H13 -0.034 0.030 0.080
H14 0.023 -0.038 0.046
H15 -0.039 -0.106 0.030
H16 -0.017 -0.024 0.047
H17 -0.156 -0.062 0.112
H18 0.065 0.104 -0.024
H19 -0.061 0.065 -0.096
H20 -0.138 0.107 -0.053

Forces:
C1 -21.5 10.9 70.3
C2 108.8 53.1 64.5
C3 -49.4 139.2 -13.4
C4 -45.9 -187.2 -14.1
C5 -76.5 64.7 -85.1
C6 83.4 -20.2 109.1
N7 32.8 87.1 -6.8
C8 -45.2 -233.1 -58.1
C9 -13.9 -113.7 179.0
C10 -83.4 165.2 -150.7
O11 51.6 75.0 -47.1
H12 14.1 -11.0 -4.1
H13 -8.8 -36.6 -9.3
H14 -43.4 -17.8 -102.6
H15 -2.9 62.6 -5.3
H16 39.7 20.0 22.1
H17 12.4 40.0 -11.3
H18 7.4 -69.3 -6.6
H19 -19.4 -21.8 26.5
H20 60.1 -7.1 43.2

Work:
C1 3.5
C2 9.9
C3 8.2
C4 8.9
C5 3.3
C6 8.7
N7 0.9
C8 13.9
C9 17.5
C10 10.2
O11 3.2
H12 1.4
H13 0.8
H14 2.5
H15 3.3
H16 0.1
H17 2.8
H18 3.3
H19 1.4
H20 5.7

Sum of the work: 109.5 kcal/mol. Energy above the relaxed shape: 113.8 kcal/mol

## Cc1ccc(CSCC2CC2)cc1

Positions:
C1 -4.002 -0.570 -1.350
C2 -2.812 -0.144 -0.565
C3 -1.980 0.870 -0.992
C4 -0.916 1.358 -0.247
C5 -0.646 0.766 0.997
C6 0.566 1.234 1.771
S7 1.584 -0.087 2.532
C8 2.131 -0.990 1.054
C9 3.099 -0.291 0.171
C10 3.289 -0.796 -1.236
C11 2.592 0.505 -1.015
C12 -1.445 -0.317 1.441
C13 -2.509 -0.750 0.701
H14 -3.788 -0.488 -2.440
H15 -4.891 -0.018 -1.131
H16 -4.246 -1.640 -1.158
H17 -2.252 1.338 -1.973
H18 -0.264 2.162 -0.636
H19 0.217 1.753 2.564
H20 1.199 1.866 1.167
H21 2.549 -1.907 1.466
H22 1.237 -1.324 0.472
H23 3.986 0.048 0.660
H24 4.330 -0.710 -1.655
H25 2.704 -1.612 -1.538
H26 3.107 1.466 -1.240
H27 1.548 0.536 -1.180
H28 -1.199 -0.790 2.338
H29 -3.097 -1.545 1.016

Displacements:
C1 -0.008 0.030 0.029
C2 0.002 -0.001 0.002
C3 0.018 -0.027 0.017
C4 -0.002 0.033 0.004
C5 -0.035 0.038 0.027
C6 0.001 0.017 -0.004
S7 0.001 -0.003 0.015
C8 0.023 0.013 0.004
C9 0.012 -0.014 -0.002
C10 -0.009 -0.026 -0.004
C11 0.003 -0.029 -0.025
C12 -0.017 -0.008 0.023
C13 0.003 -0.015 0.041
H14 0.005 0.022 0.005
H15 -0.014 -0.018 0.025
H16 -0.009 -0.001 0.006
H17 -0.044 -0.034 -0.014
H18 0.026 0.030 -0.018
H19 -0.009 -0.047 -0.070
H20 0.009 -0.001 0.001
H21 -0.004 0.006 0.011
H22 0.015 -0.028 -0.009
H23 0.027 -0.055 -0.026
H24 0.032 0.030 -0.020
H25 0.006 -0.005 0.021
H26 0.000 0.018 -0.005
H27 0.026 -0.014 -0.020
H28 -0.001 0.007 -0.018
H29 0.031 0.002 -0.005

Forces:
C1 10.3 -34.3 -25.8
C2 9.1 -12.2 41.4
C3 -19.1 22.1 -38.9
C4 10.6 -5.0 14.2
C5 9.6 -8.4 -16.6
C6 13.2 -48.5 -43.2
S7 -3.9 5.8 -10.9
C8 -24.1 -15.1 -1.6
C9 -6.3 1.7 -14.3
C10 49.2 28.0 -3.0
C11 27.3 26.6 8.8
C12 11.5 34.4 -23.3
C13 3.0 36.4 -50.8
H14 -6.2 0.7 16.3
H15 -11.0 12.9 4.3
H16 4.7 15.7 -2.2
H17 11.7 -8.3 20.9
H18 -12.1 -12.7 6.8
H19 -18.4 43.0 62.3
H20 2.3 3.9 -4.3
H21 4.7 -1.4 1.4
H22 11.4 8.6 8.7
H23 7.6 7.6 4.2
H24 -30.4 -9.6 11.1
H25 -12.6 -22.4 -10.8
H26 -8.4 -23.5 1.5
H27 -20.0 -1.0 -0.3
H28 8.5 -14.6 29.5
H29 -22.2 -30.4 14.8

Work:
C1 0.9
C2 -0.1
C3 0.8
C4 0.1
C5 0.6
C6 0.3
S7 0.1
C8 0.4
C9 0.0
C10 0.6
C11 0.5
C12 0.5
C13 1.3
H14 0.0
H15 0.0
H16 0.0
H17 0.3
H18 0.4
H19 3.1
H20 0.0
H21 0.0
H22 0.1
H23 0.2
H24 0.7
H25 0.1
H26 0.2
H27 0.3
H28 0.3
H29 0.4

Sum of the work: 12.0 kcal/mol. Energy above the relaxed shape: 11.8 kcal/mol

## O=C(O)[C@@H](CF)CC(F)F

Positions:
O1 1.628 0.365 -1.485
C2 1.211 -0.548 -0.624
O3 1.803 -1.749 -0.490
C4 0.049 -0.391 0.331
C5 0.584 -0.405 1.757
F6 -0.482 -0.374 2.636
C7 -0.742 0.878 0.053
C8 -1.447 0.861 -1.276
F9 -2.270 -0.224 -1.351
F10 -2.231 1.964 -1.383
H11 2.533 -1.770 -1.124
H12 -0.589 -1.269 0.215
H13 1.156 -1.309 1.951
H14 1.200 0.474 1.951
H15 -1.501 1.001 0.825
H16 -0.082 1.744 0.072
H17 -0.781 0.835 -2.136

Displacements:
O1 0.038 0.082 -0.077
C2 0.000 0.000 0.000
O3 0.000 0.000 0.000
C4 0.000 0.000 0.000
C5 0.000 0.000 0.000
F6 0.000 0.000 0.000
C7 0.000 0.000 0.000
C8 0.000 0.000 0.000
F9 0.000 0.000 0.000
F10 0.000 0.000 0.000
H11 0.000 0.000 0.000
H12 0.000 0.000 0.000
H13 0.000 0.000 0.000
H14 0.000 0.000 0.000
H15 0.000 0.000 0.000
H16 0.000 0.000 0.000
H17 0.000 0.000 0.000

Forces:
O1 -45.8 -105.8 97.7
C2 44.5 81.2 -83.3
O3 -3.7 19.0 -7.1
C4 2.9 5.8 -6.8
C5 1.0 0.1 1.5
F6 0.4 -0.2 -1.0
C7 -0.5 0.7 0.9
C8 1.2 0.4 -1.5
F9 -0.7 -0.7 0.3
F10 -0.3 0.2 0.5
H11 0.6 0.3 -0.6
H12 0.5 -0.4 -0.8
H13 0.0 0.0 0.1
H14 0.0 0.0 -0.2
H15 -0.2 -0.3 0.0
H16 0.0 -0.3 -0.1
H17 0.1 -0.1 0.5

Work:
O1 9.0
C2 0.0
O3 0.0
C4 0.0
C5 0.0
F6 0.0
C7 0.0
C8 0.0
F9 0.0
F10 0.0
H11 0.0
H12 0.0
H13 0.0
H14 0.0
H15 0.0
H16 0.0
H17 0.0

Sum of the work: 9.0 kcal/mol. Energy above the relaxed shape: 10.4 kcal/mol